Computed enthalpies of isomers of C8H12FOP (isolated molecules, 298.15 K, machine-learned potential, ±0.9 kJ/mol):

| isomer | ΔH relative to the lowest isomer listed (kJ/mol) |
| --- | --- |
| C=C/C=C(/C(=O)CF)P(C)C | 0 |
| C=C/C=C(\C(=O)CF)P(C)C | 3 |